# Geometry of CN(c1ccc(OC(F)(F)F)cc1)C1CCCCC1, C14H18F3NO (calculated, isolated molecules, Å, at the energy minimum)

Rotational constants (GHz): 0.903, 0.148, 0.140

37
CN(c1ccc(OC(F)(F)F)cc1)C1CCCCC1 C14H18F3NO
C -0.88 2.30 -0.48
N -0.21 1.04 -0.74
H 3.24 2.74 1.68
C -1.02 -0.09 -0.81
H -2.86 0.91 -0.27
C 3.48 1.70 1.42
C 2.43 0.78 2.03
H 0.73 2.06 1.67
H -4.28 -1.08 -0.49
H 0.55 -1.43 -1.43
C -2.40 -0.02 -0.56
H 4.46 1.49 1.85
O -3.48 -3.47 -1.22
F -4.25 -3.56 0.88
C -0.49 -1.34 -1.19
H 2.71 -0.26 1.84
H 0.31 0.35 1.82
H 1.88 2.87 -0.51
C 1.11 0.90 -0.11
H -1.35 2.35 0.50
C 2.15 1.83 -0.71
H -0.88 -3.41 -1.60
C 3.52 1.57 -0.09
H 4.26 2.25 -0.52
C 1.06 1.04 1.42
F -2.54 -4.75 0.36
C -3.68 -4.23 -0.12
H -1.64 2.47 -1.24
H 2.39 0.91 3.11
F -4.47 -5.23 -0.47
C -3.22 -1.14 -0.68
H 1.45 -0.12 -0.32
H -0.16 3.11 -0.56
H 2.17 1.70 -1.79
H 3.84 0.55 -0.35
C -2.66 -2.35 -1.04
C -1.30 -2.46 -1.29